Electron affinities of radicals, calculated (gas phase, 298.15 K, ±0.02 eV)

radical             anion                electron affinity (eV)
N#C[C]1CN(CN)CCO1   N#C[C-]1CN(CN)CCO1   1.448
N#CC1CN(C[NH])CCO1  N#CC1CN(C[NH-])CCO1  1.482
CC(C)(C)C=C[CH]C=O  CC(C)(C)C=C[CH-]C=O  1.826